Heats of reaction, calculated (gas phase, 298.15 K, ±3 kJ/mol)

reaction,reaction enthalpy (kJ/mol),ΔG (kJ/mol)
CC1CCCC(C=O)O1 + methanol (CO) → COC(O)C1CCCC(C)O1,-57,-1
CC1CCCC(C=O)O1 + chlorine (ClCl) → CC1(Cl)CCCC(C=O)O1 + hydrogen chloride (Cl),-147,-142
CC1CCCC(C=O)O1 + methylamine (CN) → CN=CC1CCCC(C)O1 + water (O),-22,-16
CC1CCCC(C=O)O1 + hydroxylamine (NO) → CC1CCCC(C=NO)O1 + water (O),-55,-47
CC1CCCC(CN)O1 + chlorine (ClCl) → CC1OC(CN)CCC1Cl + hydrogen chloride (Cl),-129,-127
CC1CCCC(CN)O1 + chlorine (ClCl) → CC1CCCC(C(N)Cl)O1 + hydrogen chloride (Cl),-145,-142
CC1CCCC(CN)O1 + methane (C) → CC1CCCC(C)O1 + methylamine (CN),22,13
CC1CCCC(Cl)O1 + water (O) → CC1CCCC(O)O1 + hydrogen chloride (Cl),6,8
CC1CCCC(Cl)O1 + chlorine (ClCl) → CC1CC(Cl)CC(Cl)O1 + hydrogen chloride (Cl),-130,-127
CC1CCCC(Cl)O1 → CC1CCC=CO1 + hydrogen chloride (Cl),64,18
CC1CCCC(Cl)O1 + chlorine (ClCl) → ClCC1CCCC(Cl)O1 + hydrogen chloride (Cl),-114,-112
CC1CCCC(F)O1 + chlorine (ClCl) → CC1OC(F)CCC1Cl + hydrogen chloride (Cl),-128,-126
CC1CCCC(F)O1 + chlorine (ClCl) → CC1CCCC(F)(Cl)O1 + hydrogen chloride (Cl),-135,-132